# Vibrations (calculated, gas phase, harmonic)

## O=S(=O)(c1ccncc1)[C@@H]1C[C@H]2CCCCC[C@H]2N1, C14H20N2O2S

Harmonic vibrations (cm^-1): 23, 33, 40, 61, 82, 164, 167, 177, 215, 231, 247, 254, 304, 315, 327, 341, 379, 394, 414, 449, 484, 500, 510, 529, 587, 615, 668, 671, 706, 731, 754, 764, 822, 832, 836, 854, 858, 894, 907, 942, 960, 988, 990, 1003, 1006, 1007, 1015, 1031, 1073, 1085, 1088, 1096, 1096, 1120, 1134, 1153, 1169, 1187, 1200, 1222, 1232, 1236, 1238, 1252, 1270, 1296, 1303, 1307, 1317, 1340, 1346, 1352, 1364, 1373, 1380, 1390, 1394, 1400, 1404, 1416, 1434, 1462, 1486, 1489, 1489, 1491, 1501, 1508, 1514, 1608, 1622, 3002, 3012, 3015, 3016, 3017, 3029, 3052, 3054, 3064, 3065, 3066, 3071, 3072, 3078, 3112, 3182, 3184, 3211, 3212, 3540
Zero-point energy: 873.1 kJ/mol
Entropy at 298.15 K (vibrations below 60 cm^-1 counted as 60): 545.4 J/(mol K)
Rotational constants (GHz): 0.896, 0.182, 0.167

## O=S(=O)(c1ccncc1)[C@@H]1CC[C@@H]2CNC[C@@H]2N1, C12H17N3O2S

Harmonic vibrations (cm^-1): 26, 40, 49, 74, 108, 155, 178, 194, 225, 252, 269, 296, 312, 343, 380, 388, 425, 432, 477, 518, 553, 563, 604, 627, 671, 717, 738, 748, 792, 810, 826, 842, 868, 890, 901, 925, 946, 976, 984, 988, 993, 1004, 1005, 1039, 1046, 1089, 1089, 1097, 1123, 1124, 1136, 1152, 1167, 1189, 1208, 1211, 1232, 1236, 1243, 1253, 1281, 1296, 1305, 1318, 1341, 1348, 1354, 1373, 1376, 1380, 1386, 1404, 1434, 1444, 1490, 1498, 1506, 1516, 1518, 1538, 1611, 1624, 2982, 3017, 3025, 3032, 3044, 3047, 3062, 3069, 3076, 3099, 3111, 3181, 3183, 3212, 3225, 3463, 3574
Zero-point energy: 768.6 kJ/mol
Entropy at 298.15 K (vibrations below 60 cm^-1 counted as 60): 521.1 J/(mol K)
Rotational constants (GHz): 0.711, 0.260, 0.224

## O=S(=O)(c1ccncc1)[C@@H]1CC[C@@H]2CNC[C@H]2N1, C12H17N3O2S

Harmonic vibrations (cm^-1): 26, 41, 50, 82, 100, 131, 174, 199, 213, 238, 268, 305, 310, 357, 370, 379, 426, 435, 479, 517, 525, 541, 590, 619, 653, 671, 723, 749, 753, 760, 806, 835, 845, 879, 893, 912, 934, 969, 986, 988, 1001, 1003, 1007, 1081, 1088, 1096, 1099, 1111, 1118, 1121, 1146, 1156, 1174, 1182, 1208, 1212, 1236, 1252, 1253, 1265, 1295, 1307, 1324, 1341, 1346, 1351, 1361, 1367, 1379, 1383, 1422, 1432, 1434, 1452, 1483, 1503, 1504, 1514, 1522, 1531, 1609, 1622, 2974, 3009, 3020, 3032, 3041, 3050, 3053, 3078, 3088, 3098, 3104, 3182, 3184, 3210, 3213, 3516, 3576
Zero-point energy: 768.3 kJ/mol
Entropy at 298.15 K (vibrations below 60 cm^-1 counted as 60): 523.7 J/(mol K)
Rotational constants (GHz): 1.084, 0.215, 0.202

## O=S(=O)(c1ccncc1)[C@@H]1CC[C@H]2CNC[C@H]2N1, C12H17N3O2S

Harmonic vibrations (cm^-1): 26, 36, 45, 49, 102, 167, 178, 184, 215, 251, 280, 304, 316, 362, 379, 398, 423, 438, 472, 505, 543, 607, 633, 671, 685, 701, 738, 747, 767, 771, 822, 837, 849, 868, 893, 906, 960, 964, 972, 988, 1003, 1007, 1009, 1030, 1041, 1069, 1088, 1094, 1096, 1119, 1130, 1137, 1172, 1185, 1201, 1234, 1236, 1249, 1252, 1275, 1303, 1317, 1328, 1334, 1342, 1346, 1352, 1356, 1376, 1385, 1390, 1399, 1434, 1474, 1482, 1493, 1497, 1504, 1510, 1514, 1608, 1622, 3035, 3039, 3041, 3044, 3048, 3049, 3061, 3093, 3103, 3106, 3107, 3182, 3184, 3212, 3216, 3502, 3525
Zero-point energy: 769.1 kJ/mol
Entropy at 298.15 K (vibrations below 60 cm^-1 counted as 60): 522.2 J/(mol K)
Rotational constants (GHz): 1.016, 0.214, 0.199

## O=S(=O)(c1ccncc1)c1ncc2ccccc2n1, C13H9N3O2S

Harmonic vibrations (cm^-1): 20, 34, 44, 69, 145, 168, 172, 200, 236, 265, 313, 325, 379, 394, 403, 429, 474, 481, 520, 548, 558, 584, 628, 671, 673, 716, 742, 749, 774, 796, 812, 830, 880, 887, 891, 958, 971, 986, 992, 1004, 1006, 1012, 1032, 1088, 1098, 1116, 1137, 1159, 1186, 1214, 1236, 1248, 1253, 1286, 1316, 1348, 1369, 1390, 1409, 1423, 1435, 1487, 1516, 1531, 1606, 1613, 1620, 1624, 1665, 3161, 3182, 3184, 3185, 3195, 3209, 3216, 3218, 3218
Zero-point energy: 531.8 kJ/mol
Entropy at 298.15 K (vibrations below 60 cm^-1 counted as 60): 509.6 J/(mol K)
Rotational constants (GHz): 0.627, 0.248, 0.196

## O=S(=O)(c1ccncn1)[C@@]12CCCCN[C@@H]1c1ccccc1O2, C16H17N3O3S

Harmonic vibrations (cm^-1): 26, 30, 59, 63, 86, 117, 140, 169, 181, 214, 229, 252, 270, 283, 300, 310, 328, 353, 364, 367, 396, 417, 444, 482, 497, 502, 548, 554, 595, 599, 630, 648, 675, 690, 746, 748, 765, 772, 791, 802, 819, 860, 860, 864, 875, 909, 912, 957, 976, 979, 993, 1003, 1004, 1019, 1034, 1046, 1054, 1085, 1110, 1124, 1132, 1150, 1166, 1172, 1175, 1190, 1194, 1204, 1229, 1240, 1256, 1274, 1282, 1288, 1316, 1320, 1332, 1354, 1368, 1379, 1390, 1395, 1412, 1416, 1416, 1480, 1484, 1489, 1495, 1499, 1504, 1511, 1520, 1598, 1608, 1649, 1664, 3009, 3033, 3038, 3050, 3066, 3079, 3083, 3098, 3104, 3185, 3187, 3196, 3201, 3208, 3214, 3234, 3530
Zero-point energy: 837.3 kJ/mol
Entropy at 298.15 K (vibrations below 60 cm^-1 counted as 60): 579.0 J/(mol K)
Rotational constants (GHz): 0.387, 0.263, 0.194